Computed geometry (gas phase, Å, at the energy minimum)

22
C7H12O3
H 0.39 0.98 -3.71
H 0.67 1.82 0.29
H -1.07 1.47 0.22
C -0.88 -1.15 2.16
H -1.66 -1.78 2.58
H 0.79 0.80 2.54
O -0.68 -0.77 -2.13
O -1.17 0.18 2.58
C -0.85 -1.26 0.64
H 1.33 -0.52 -3.79
H -1.83 -1.03 0.24
H 0.09 -1.46 2.58
H 2.17 1.04 -3.58
C 0.17 -0.29 0.07
H 1.18 -0.57 0.39
C 0.17 -0.28 -1.43
C -0.18 1.08 2.13
O 1.24 0.37 -1.92
C -0.11 1.12 0.61
H -0.46 2.06 2.53
C 1.28 0.47 -3.34
H -0.60 -2.28 0.35

Structure: COC(=O)C1CCOCC1

13
C4H4ClNO3
H -2.58 1.35 0.17
O -0.06 -0.70 -2.40
H 1.87 -0.60 1.13
C 0.86 -0.63 0.75
C 0.25 -0.63 -1.25
H 1.29 1.17 -0.47
H 0.71 -2.57 -0.35
O -0.63 2.41 0.73
C 0.46 0.51 -0.23
C -0.72 1.35 0.17
Cl -0.19 -0.85 2.18
N 0.62 -1.57 -0.31
O -1.88 0.77 -0.15

Structure: O=C(O)[C@@H]1C(=O)N[C@@H]1Cl

22
C6H8F2N4O2
C 0.60 -2.09 -0.31
C 0.03 -0.91 -0.75
N 0.35 1.76 0.06
C -0.70 1.05 0.75
N 1.44 -0.88 -2.59
H -2.01 2.31 0.17
H 0.57 2.60 0.59
F 0.42 1.72 2.72
O -1.85 1.83 0.99
H 0.06 1.62 -1.79
N 2.01 -2.01 -2.22
H -1.63 -0.89 0.61
C -0.22 0.68 2.15
H -1.80 0.13 -0.81
F 0.66 -0.35 2.09
C -1.10 -0.20 -0.06
H 0.28 -2.57 0.60
N 0.46 -0.34 -1.88
O -0.23 2.28 -1.14
H 2.12 -3.52 -0.85
H -1.05 0.40 2.78
C 1.60 -2.60 -1.10

Structure: ON[C@@](O)(Cc1ccnnn1)C(F)F

31
C9H19NOSi
C -3.60 1.98 1.13
H -3.18 -1.17 1.84
C 1.78 -1.44 -0.65
C 0.58 -0.62 -1.06
H 2.97 0.61 -2.14
H 0.12 1.47 2.56
H 4.17 0.03 -1.01
C -1.29 0.56 -0.21
C -0.81 2.02 2.42
H -1.05 1.44 -0.81
H 2.48 -3.49 -2.26
N 0.18 -0.35 -2.23
H -1.97 -0.04 -0.83
C -2.44 -0.58 2.38
H -4.07 2.27 2.07
H 3.81 -2.62 -3.20
H -4.32 1.40 0.56
H 0.81 -0.77 -2.90
C 3.05 -2.59 -2.43
H 2.18 -1.00 0.27
H -3.38 2.89 0.58
H 4.35 -0.33 -2.73
O -0.09 -0.19 0.04
Si -2.04 1.00 1.46
H -0.58 2.95 1.91
C 3.63 -0.23 -1.92
H 1.43 -2.44 -0.41
H -1.20 2.27 3.41
H -1.54 -1.19 2.50
C 2.84 -1.49 -1.71
H -2.84 -0.37 3.37

Structure: C=C(C)CC(=N)OC[Si](C)(C)C

28
C9H18S
C 0.77 -1.09 0.79
H -0.66 0.34 -2.75
H -1.71 -1.36 2.46
H -0.73 2.36 0.41
H 0.55 3.05 -0.59
S 1.25 -0.04 2.21
C 0.29 0.93 -0.89
H -0.14 -2.99 0.46
H -1.67 1.36 -1.73
H 1.74 -1.04 2.95
H 0.97 2.11 0.83
H 2.43 0.63 -0.61
C -0.65 1.19 -2.07
C -1.51 -0.34 0.55
H 0.24 -2.72 2.16
H -0.26 -1.09 -1.01
C -1.52 -1.62 1.42
H -2.30 -2.31 1.11
H 2.01 1.60 -2.02
C 1.71 0.74 -1.43
C -0.16 -0.36 -0.19
H -0.33 2.07 -2.62
H 1.77 -0.15 -2.06
C -0.12 -2.24 1.25
C 0.27 2.18 0.01
H 1.68 -1.44 0.31
H -1.57 0.54 1.18
H -2.35 -0.30 -0.15

Structure: CC(C)(C)[C@@H]1CCC[C@@H]1S

28
C10H14N2O2
C -1.49 -1.98 -0.25
H 0.93 -3.34 -2.18
C 0.28 -2.59 -1.74
H -0.74 2.91 -1.98
N 1.73 -0.49 1.36
O -0.18 0.99 -2.00
H 1.95 2.15 1.99
C -0.67 -2.96 -0.79
C 0.86 0.30 2.23
H 1.15 -0.96 -2.86
C -1.38 -0.65 -0.63
H 2.63 -0.65 1.78
H -0.17 -0.04 2.09
H -2.03 0.09 -0.18
H 1.12 1.34 -0.20
H 1.32 -1.39 1.15
H -2.24 -2.25 0.49
C -0.66 2.26 0.06
H -0.77 -3.99 -0.49
C 0.94 1.77 1.84
H 1.10 0.19 3.29
H -2.03 1.80 -1.50
C -0.97 2.01 -1.41
N 0.59 1.91 0.44
C -0.42 -0.29 -1.58
C 0.41 -1.27 -2.13
H 0.24 2.37 2.42
O -1.50 2.76 0.79

Structure: NCCNC(=O)COc1ccccc1